# Bonds broken and formed (computed, gas phase, 298.15 K, bond dissociation enthalpies in kJ/mol, from a machine-learned potential, ±2 kJ/mol)

CCCNC(=O)C(N)C(F)(F)F + F -> CF + CCNC(=O)C(N)C(F)(F)F; broken C-C in CCCNC(=O)C(N)C(F)(F)F 378.7, F-H in F 570.3; formed C-F in CF 461.5, C-H in CCNC(=O)C(N)C(F)(F)F 428.3; ΔH 949.0 - 889.8 = 59.2 kJ/mol

CCCNC(=O)C(N)CC(C)=O + N -> CC(=O)CN + CCCNC(=O)CN; broken C-C in CCCNC(=O)C(N)CC(C)=O 316.8, N-H in N 448.6; formed C-N in CC(=O)CN 337.7, C-H in CCCNC(=O)CN 366.8; ΔH 765.4 - 704.5 = 60.9 kJ/mol